**Bond lengths and angles (calculated, gas phase, atoms numbered as in the SMILES, hydrogens last)**

**C=C[C@@H]1C[C@@H]2C[C@H]3CCSC[C@@H]3O[C@]21NC(C)=O**

bond: length (Å)
C1=C2: 1.333
C2-C3: 1.484
C3-C4: 1.568
C4-C5: 1.541
C5-C6: 1.511
C6-C7: 1.558
C7-C8: 1.529
C8-C9: 1.520
C9-S10: 1.804
S10-C11: 1.800
C11-C12: 1.517
C12-O13: 1.450
O13-C14: 1.400
C14-N15: 1.451
N15-C16: 1.370
C16-C17: 1.505
C16=O18: 1.219
C14-C3: 1.565
C14-C5: 1.516
C12-C7: 1.546

angle: value (degrees)
C1-C2-C3: 123.9
C2-C3-C4: 118.1
C2-C3-C14: 121.5
C4-C3-C14: 85.6
C3-C4-C5: 86.5
C4-C5-C6: 134.7
C4-C5-C14: 88.2
C6-C5-C14: 112.3
C5-C6-C7: 106.0
C6-C7-C8: 110.0
C6-C7-C12: 113.0
C8-C7-C12: 110.8
C7-C8-C9: 113.7
C8-C9-S10: 111.8

**C#CC[C@@H](C=C)CCCC**

bond: length (Å)
C1#C2: 1.206
C2-C3: 1.461
C3-C4: 1.540
C4-C5: 1.498
C5=C6: 1.332
C4-C7: 1.529
C7-C8: 1.521
C8-C9: 1.522
C9-C10: 1.521

angle: value (degrees)
C1-C2-C3: 178.5
C2-C3-C4: 112.9
C3-C4-C5: 109.1
C3-C4-C7: 110.9
C5-C4-C7: 111.3
C4-C5-C6: 124.9
C4-C7-C8: 113.6
C7-C8-C9: 112.7
C8-C9-C10: 112.5

**C[S@@](=O)[C@H]1C=C1CC(=O)O**

bond: length (Å)
C1-S2: 1.792
S2=O3: 1.505
S2-C4: 1.821
C4-C5: 1.486
C5=C6: 1.297
C6-C7: 1.480
C7-C8: 1.521
C8=O9: 1.201
C8-O10: 1.333
C6-C4: 1.496

angle: value (degrees)
C1-S2-O3: 106.9
C1-S2-C4: 96.4
O3-S2-C4: 103.6
S2-C4-C5: 118.1
S2-C4-C6: 113.9
C5-C4-C6: 51.5
C4-C5-C6: 64.6
C5-C6-C7: 151.9
C5-C6-C4: 63.8
C7-C6-C4: 144.2
C6-C7-C8: 112.9
C7-C8-O9: 122.3
C7-C8-O10: 115.7
O9-C8-O10: 122.0

**N#CN1C[C@@H]2NCC[C@@H]([C@H](Cc3cncs3)OC(F)(F)F)C[C@@H]21**

bond: length (Å)
N1#C2: 1.162
C2-N3: 1.338
N3-C4: 1.485
C4-C5: 1.543
C5-N6: 1.436
N6-C7: 1.455
C7-C8: 1.527
C8-C9: 1.525
C9-C10: 1.529
C10-C11: 1.525
C11-C12: 1.493
C12:C13: 1.363
C13:N14: 1.373
N14:C15: 1.299
C15:S16: 1.722
C10-O17: 1.448
O17-C18: 1.337
C18-F19: 1.341
C18-F20: 1.337
C18-F21: 1.321
C9-C22: 1.528
C22-C23: 1.515
C23-N3: 1.488
C23-C5: 1.566
S16:C12: 1.720

angle: value (degrees)
N1-C2-N3: 178.3
C2-N3-C4: 121.8
C2-N3-C23: 120.7
C4-N3-C23: 92.3
N3-C4-C5: 89.4
C4-C5-N6: 115.0
C4-C5-C23: 87.2
N6-C5-C23: 122.1
C5-N6-C7: 119.4
N6-C7-C8: 116.7
C7-C8-C9: 114.4
C8-C9-C10: 112.0
C8-C9-C22: 113.7
C10-C9-C22: 109.7